**Enthalpies of homolysis (calculated, isolated molecules, 298.15 K, ±0.02 eV)**

**NC(=O)c1nc([N+](=O)[O-])cs1**

bond,radicals formed,enthalpy of homolysis (eV)
C-H,NC(=O)c1nc([N+](=O)[O-])[c]s1 + [H] (hydrogen atom),5.248
N-H,[NH]C(=O)c1nc([N+](=O)[O-])cs1 + [H] (hydrogen atom),5.097
C-N,[NH2] (amino radical) + O=[C]c1nc([N+](=O)[O-])cs1,4.580
C-C,N[C]=O + O=[N+]([O-])c1cs[c]n1,4.518
C-N,NC(=O)c1n[c]cs1 + O=[N+][O-],3.077

**NC(=O)c1nccs1**

bond,radicals formed,enthalpy of homolysis (eV)
C-H,NC(=O)c1nc[c]s1 + [H] (hydrogen atom),5.149
N-H,[NH]C(=O)c1nccs1 + [H] (hydrogen atom),5.041
C-H,NC(=O)c1n[c]cs1 + [H] (hydrogen atom),4.981
C-N,[NH2] (amino radical) + O=[C]c1nccs1,4.499
C-C,N[C]=O + [c]1nccs1,4.467

**NCc1csc(C(=O)O)n1**

bond,radicals formed,enthalpy of homolysis (eV)
C-H,NCc1[c]sc(C(=O)O)n1 + [H] (hydrogen atom),5.150
O-H,NCc1csc(C([O])=O)n1 + [H] (hydrogen atom),4.871
C-O,NCc1csc([C]=O)n1 + [OH] (hydroxyl radical),4.774
C-C,NCc1cs[c]n1 + O=[C]O,4.503
N-H,[NH]Cc1csc(C(=O)O)n1 + [H] (hydrogen atom),4.388
C-C,[CH2]N + O=C(O)c1n[c]cs1,4.334
C-H,N[CH]c1csc(C(=O)O)n1 + [H] (hydrogen atom),3.495
C-N,[NH2] (amino radical) + [CH2]c1csc(C(=O)O)n1,3.247

**NCc1csc(CO)n1**

bond,radicals formed,enthalpy of homolysis (eV)
C-H,NCc1[c]sc(CO)n1 + [H] (hydrogen atom),5.145
O-H,NCc1csc(C[O])n1 + [H] (hydrogen atom),4.597
N-H,[NH]Cc1csc(CO)n1 + [H] (hydrogen atom),4.373
C-C,NCc1cs[c]n1 + [CH2]O,4.344
C-C,[CH2]N + OCc1n[c]cs1,4.323
C-O,[CH2]c1nc(CN)cs1 + [OH] (hydroxyl radical),3.499
C-H,N[CH]c1csc(CO)n1 + [H] (hydrogen atom),3.478
C-H,NCc1csc([CH]O)n1 + [H] (hydrogen atom),3.436
C-N,[NH2] (amino radical) + [CH2]c1csc(CO)n1,3.209

**NCc1csc(Cc2ccccc2)n1**

bond,radicals formed,enthalpy of homolysis (eV)
C-H,NCc1[c]sc(Cc2ccccc2)n1 + [H] (hydrogen atom),5.127
C-H,NCc1csc(Cc2cc[c]cc2)n1 + [H] (hydrogen atom),4.898
C-H,NCc1csc(Cc2[c]cccc2)n1 + [H] (hydrogen atom),4.886
C-H,NCc1csc(Cc2c[c]ccc2)n1 + [H] (hydrogen atom),4.884
N-H,[NH]Cc1csc(Cc2ccccc2)n1 + [H] (hydrogen atom),4.362
C-C,[CH2]N + [c]1csc(Cc2ccccc2)n1,4.288
C-C,NCc1cs[c]n1 + [CH2]c1ccccc1 (benzyl radical),3.974
C-C,[CH2]c1nc(CN)cs1 + [c]1ccccc1 (phenyl radical),3.895
C-H,N[CH]c1csc(Cc2ccccc2)n1 + [H] (hydrogen atom),3.485
C-H,NCc1csc([CH]c2ccccc2)n1 + [H] (hydrogen atom),3.453
C-N,[NH2] (amino radical) + [CH2]c1csc(Cc2ccccc2)n1,3.218

**NCc1csc(Cl)n1**

bond,radicals formed,enthalpy of homolysis (eV)
C-H,NCc1[c]sc(Cl)n1 + [H] (hydrogen atom),5.133
N-H,[NH]Cc1csc(Cl)n1 + [H] (hydrogen atom),4.331
C-C,[CH2]N + Clc1n[c]cs1,4.330
C-Cl,NCc1cs[c]n1 + [Cl] (chlorine atom),4.036
C-H,N[CH]c1csc(Cl)n1 + [H] (hydrogen atom),3.460
C-N,[NH2] (amino radical) + [CH2]c1csc(Cl)n1,3.223

**NCc1csc(N)n1**

bond,radicals formed,enthalpy of homolysis (eV)
C-H,NCc1[c]sc(N)n1 + [H] (hydrogen atom),5.147
C-N,NCc1cs[c]n1 + [NH2] (amino radical),4.581
N-H,[NH]Cc1csc(N)n1 + [H] (hydrogen atom),4.358
C-C,[CH2]N + Nc1n[c]cs1,4.306
N-H,[NH]c1nc(CN)cs1 + [H] (hydrogen atom),3.802
C-H,N[CH]c1csc(N)n1 + [H] (hydrogen atom),3.460
C-N,[NH2] (amino radical) + [CH2]c1csc(N)n1,3.179

**NCc1csc(O)n1**

bond,radicals formed,enthalpy of homolysis (eV)
C-H,NCc1[c]sc(O)n1 + [H] (hydrogen atom),5.149
C-O,NCc1cs[c]n1 + [OH] (hydroxyl radical),4.902
N-H,[NH]Cc1csc(O)n1 + [H] (hydrogen atom),4.366
C-C,[CH2]N + Oc1n[c]cs1,4.320
C-H,N[CH]c1csc(O)n1 + [H] (hydrogen atom),3.460
O-H,NCc1csc([O])n1 + [H] (hydrogen atom),3.408
C-N,[NH2] (amino radical) + [CH2]c1csc(O)n1,3.178